Isomers (calculated, gas phase, 298.15 K)

C12H11NOS (±0.7 kcal/mol)

isomer: ΔH relative to the lowest isomer listed (kcal/mol)
CC(=O)Cc1ccc(-c2ccncc2)s1: 25.4
CC(=O)c1ccc(-c2ccc(N)cc2)s1: 14.5
CSc1ccc2ccc(C(C)=O)nc2c1: 13.4
CC(=O)Nc1ccc2cccc(S)c2c1: 1.6
CSc1ccc2cccc(C(N)=O)c2c1: 0.4
CSc1cccc2ccc(C(N)=O)cc12: 0.0

C9H17NO (±0.2 kcal/mol)

C=C[C@@H](N/C=C/O)C(C)(C)C: 4.5
C=C[C@@H](N/C=C\O)C(C)(C)C: 0.0